Conformers, calculated (isolated molecules, atoms numbered as in the SMILES, hydrogens last, machine-learned potential, ±0.1 kcal/mol)

N#C[C@H]1C[C@@H](C#Cc2ccon2)S[C@@H]2N[C@H]12:

conformer: shape | energy above the lowest (kcal/mol)
1: differs in other angles | 0.00
2: differs in other angles | 1.62
3: differs in other angles | 1.69
4: differs in other angles | 1.74
5: differs in other angles | 4.88

N#C[C@H]1C[C@@](C#N)(OC(F)(F)F)N(B(O)O)[C@H]1F:

1: C4-C5-O8-C9 -76°; C5-O8-C9-F10 160°; C5-N13-B14-O15 5°; N13-B14-O15-H22 11°; N13-B14-O16-H23 -178° | 0.00
2: C4-C5-O8-C9 -49°; C5-O8-C9-F10 -160°; C5-N13-B14-O15 -170°; N13-B14-O15-H22 -177°; N13-B14-O16-H23 12°; hydrogen bond O16-H···O8 2.23 Å | 0.15
3: C4-C5-O8-C9 -82°; C5-O8-C9-F10 162°; C5-N13-B14-O15 -17°; N13-B14-O15-H22 177°; N13-B14-O16-H23 -16° | 1.58
4: C4-C5-O8-C9 -53°; C5-O8-C9-F10 78°; C5-N13-B14-O15 168°; N13-B14-O15-H22 -15°; N13-B14-O16-H23 177° | 2.34
5: C4-C5-O8-C9 80°; C5-O8-C9-F10 -170°; C5-N13-B14-O15 3°; N13-B14-O15-H22 -178°; N13-B14-O16-H23 -179° | 2.90

N#C[C@H]1C[C@H](C#N)[C@H]2CCCCC[C@H]2[C@@H](/C=N/O)N1:

1: C14-C15-C16-N17 129°; C16-N17-O18-H38 179°; hydrogen bond N19-H···N17 2.14 Å | 0.00
2: C14-C15-C16-N17 130°; C16-N17-O18-H38 179°; hydrogen bond N19-H···N17 2.14 Å | 2.69
3: C14-C15-C16-N17 137°; C16-N17-O18-H38 179° | 2.81